# Enthalpies of isomers of C10H10N2O4 (calculated, gas phase, 298.15 K, ±0.3 kcal/mol)

isomer,ΔH relative to the lowest isomer listed (kcal/mol)
CC(=O)C/C(=N/O)c1ccc([N+](=O)[O-])cc1,3.0
CC(=O)C/C(=N\O)c1ccc([N+](=O)[O-])cc1,0.0